Conformers of O=C=C(CO)CC=O, computed (isolated molecules, atoms numbered as in the SMILES, hydrogens last, from a machine-learned potential, ±0.1 kcal/mol)

{"conformer": "1", "shape": "C2-C3-C4-O5 -88°; C3-C4-O5-H11 -46°; C2-C3-C6-C7 118°; C3-C6-C7-O8 7°; hydrogen bond O5-H···O8 1.96 Å", "relative_energy_kcal_per_mol": 0.00}
{"conformer": "2", "shape": "C2-C3-C4-O5 -122°; C3-C4-O5-H11 39°; C2-C3-C6-C7 93°; C3-C6-C7-O8 0°; hydrogen bond O5-H···O8 2.16 Å", "relative_energy_kcal_per_mol": 0.33}
{"conformer": "3", "shape": "C2-C3-C4-O5 118°; C3-C4-O5-H11 -63°; C2-C3-C6-C7 109°; C3-C6-C7-O8 -4°", "relative_energy_kcal_per_mol": 1.38}
{"conformer": "4", "shape": "C2-C3-C4-O5 115°; C3-C4-O5-H11 164°; C2-C3-C6-C7 117°; C3-C6-C7-O8 -3°", "relative_energy_kcal_per_mol": 2.31}

14
O=C=C(CO)CC=O conformer 1, 0.00 kcal/mol
O -0.046 2.856 1.293
C 0.002 1.748 0.948
C 0.073 0.486 0.580
C 1.434 -0.170 0.521
O 2.099 -0.028 -0.714
C -1.185 -0.248 0.210
C -1.254 -0.752 -1.208
O -0.350 -0.714 -2.009
H 2.094 0.261 1.271
H 1.295 -1.228 0.773
H 1.453 -0.234 -1.400
H -1.319 -1.133 0.846
H -2.075 0.361 0.379
H -2.220 -1.205 -1.489

14
O=C=C(CO)CC=O conformer 2, 0.33 kcal/mol
O 2.648 -0.676 -1.387
C 1.605 -0.322 -1.016
C 0.417 0.094 -0.629
C 0.226 1.550 -0.302
O -0.242 1.743 1.019
C -0.692 -0.887 -0.387
C -0.810 -1.363 1.044
O -0.097 -1.011 1.950
H 1.157 2.096 -0.480
H -0.540 1.978 -0.951
H 0.202 1.102 1.583
H -1.652 -0.434 -0.654
H -0.602 -1.778 -1.012
H -1.619 -2.092 1.221

14
O=C=C(CO)CC=O conformer 3, 1.38 kcal/mol
O -0.168 -2.129 -2.218
C -0.168 -1.321 -1.380
C -0.180 -0.399 -0.442
C -0.944 0.875 -0.679
O -1.998 1.047 0.258
C 0.569 -0.589 0.843
C 1.788 0.294 0.975
O 2.193 1.036 0.116
H -0.283 1.727 -0.531
H -1.316 0.909 -1.705
H -2.616 0.322 0.140
H -0.084 -0.371 1.694
H 0.900 -1.622 0.980
H 2.308 0.221 1.947

14
O=C=C(CO)CC=O conformer 4, 2.31 kcal/mol
O -2.850 0.514 1.305
C -1.780 0.337 0.885
C -0.575 0.145 0.395
C 0.448 1.229 0.530
O 1.491 0.744 1.375
C -0.206 -1.169 -0.226
C 0.151 -1.086 -1.690
O 0.110 -0.081 -2.355
H 0.843 1.472 -0.458
H -0.009 2.127 0.951
H 2.252 1.318 1.267
H 0.655 -1.603 0.291
H -1.009 -1.904 -0.131
H 0.477 -2.043 -2.137